Geometry and vibrations of CP(C)CC(O)(O)C(N)=O, C5H12NO3P (calculated, isolated molecules, Å, at the energy minimum)

22
CP(C)CC(O)(O)C(N)=O C5H12NO3P
C 1.6306 -2.3214 0.5603
H 0.8332 -3.0539 0.6755
H 1.9553 -2.3060 -0.4812
H 0.4467 -0.1083 -1.2073
C -0.9974 0.8959 0.0396
P 1.0503 -0.6724 1.1150
H 2.2538 1.3926 0.7773
N -3.0798 0.3914 -1.1200
H 2.8108 0.1590 -0.3729
C -1.9755 1.1631 -1.1133
H 2.4672 -2.6325 1.1848
O -1.7780 0.6420 1.1769
C 2.5037 0.3414 0.6580
H 3.3305 0.0973 1.3243
H -0.7315 -1.1835 -0.4328
C -0.1035 -0.3030 -0.2841
H -0.3968 2.6014 -0.5542
H -3.7888 0.6008 -1.7994
H -3.3413 -0.0567 -0.2600
O -0.2107 2.0373 0.2105
H -1.1802 0.3229 1.8651
O -1.6985 1.9923 -1.9619

Harmonic vibrations (cm^-1): 47, 59, 93, 113, 187, 194, 219, 225, 255, 282, 296, 379, 393, 420, 442, 451, 530, 553, 598, 630, 688, 720, 736, 782, 800, 817, 844, 905, 939, 975, 999, 1077, 1119, 1174, 1235, 1254, 1316, 1322, 1333, 1360, 1445, 1467, 1470, 1478, 1484, 1507, 1619, 1772, 3027, 3030, 3037, 3098, 3115, 3116, 3129, 3150, 3591, 3700, 3724, 3732
Zero-point energy: 469.3 kJ/mol
Entropy at 298.15 K (vibrations below 60 cm^-1 counted as 60): 457.6 J/(mol K)
Rotational constants (GHz): 2.061, 0.662, 0.613